Bond dissociation enthalpy by substituent, computed (gas phase, 298.15 K, ±0.6 kcal/mol)

substituent,molecule,product,bond dissociation enthalpy (kcal/mol)
mercapto,CC(C)(C)N(S)C(=O)O,CC(C)(C)N(S)[C]=O + [OH],101.7
trifluoromethoxy,CC(C)(C)N(OC(F)(F)F)C(=O)O,CC(C)(C)N([C]=O)OC(F)(F)F + [OH],103.8
silyl,CC(C)(C)N([SiH3])C(=O)O,CC(C)(C)N([SiH3])[C]=O + [OH],105.2
propargyl,C#CCN(C(=O)O)C(C)(C)C,C#CCN([C]=O)C(C)(C)C + [OH],105.4
ethyl,CCN(C(=O)O)C(C)(C)C,CCN([C]=O)C(C)(C)C + [OH],105.5
phenyl,CC(C)(C)N(C(=O)O)c1ccccc1,CC(C)(C)N([C]=O)c1ccccc1 + [OH],106.7
4-fluorophenyl,CC(C)(C)N(C(=O)O)c1ccc(F)cc1,CC(C)(C)N([C]=O)c1ccc(F)cc1 + [OH],106.9
H,CC(C)(C)NC(=O)O,CC(C)(C)N[C]=O + [OH],108.4